Acidities of C=CCCC(C=C)NC(C)=O, computed (isolated molecules, 298.15 K, ±0.02 eV)

ion formed: atom, deprotonation enthalpy (eV)
C=CCCC(C=C)[N-]C(C)=O: N, 15.354
C=CCCC(C=C)NC([CH2-])=O: C, 16.188